# Conformers, computed (isolated molecules, atoms numbered as in the SMILES, hydrogens last, from a machine-learned potential, ±0.1 kcal/mol)

## O=[N+]([O-])c1ccc(CC(Cl)Cl)cc1

conformer: shape | ΔE (kcal/mol)
1: O1-N2-C4-C5 180°; C6-C7-C8-C9 -98°; C7-C8-C9-Cl10 65° | 0.00
2: O1-N2-C4-C5 180°; C6-C7-C8-C9 -90°; C7-C8-C9-Cl10 -62° | 0.34
3: O1-N2-C4-C5 -1°; C6-C7-C8-C9 1°; C7-C8-C9-Cl10 63° | 2.89

## CP(C)[C@H](N)O[C@H]1CNCO1

1: C1-P2-C4-N5 -71°; P2-C4-N5-H19 -60°; P2-C4-O6-C7 -151°; C4-O6-C7-C8 178° | 0.00
2: C1-P2-C4-N5 -58°; P2-C4-N5-H19 -68°; P2-C4-O6-C7 -82°; C4-O6-C7-C8 -180° | 1.36
3: C1-P2-C4-N5 43°; P2-C4-N5-H19 174°; P2-C4-O6-C7 -83°; C4-O6-C7-C8 174° | 1.48
4: C1-P2-C4-N5 75°; P2-C4-N5-H19 51°; P2-C4-O6-C7 -153°; C4-O6-C7-C8 180° | 2.48

## CO/C(CNC(C)=O)=N/CCc1ccccc1

1: C1-O2-C3-C4 178°; O2-C3-C4-N5 -91°; C3-C4-N5-C6 -117°; C4-N5-C6-C7 -176°; C3-N9-C10-C11 -129° | 0.00
2: C1-O2-C3-C4 177°; O2-C3-C4-N5 -68°; C3-C4-N5-C6 -97°; C4-N5-C6-C7 173°; C3-N9-C10-C11 -107° | 0.80
3: C1-O2-C3-C4 179°; O2-C3-C4-N5 -95°; C3-C4-N5-C6 -120°; C4-N5-C6-C7 179°; C3-N9-C10-C11 92° | 2.08
4: C1-O2-C3-C4 -177°; O2-C3-C4-N5 82°; C3-C4-N5-C6 111°; C4-N5-C6-C7 -177°; C3-N9-C10-C11 -88° | 2.11

## CO/C(CNC(C)=O)=N\CCc1ccccc1

1: C1-O2-C3-C4 -23°; O2-C3-C4-N5 174°; C3-C4-N5-C6 -117°; C4-N5-C6-C7 167°; C3-N9-C10-C11 -97° | 0.00
2: C1-O2-C3-C4 -5°; O2-C3-C4-N5 177°; C3-C4-N5-C6 -175°; C4-N5-C6-C7 179°; C3-N9-C10-C11 -171° | 1.31
3: C1-O2-C3-C4 9°; O2-C3-C4-N5 180°; C3-C4-N5-C6 -175°; C4-N5-C6-C7 178°; C3-N9-C10-C11 -85° | 1.53
4: C1-O2-C3-C4 9°; O2-C3-C4-N5 177°; C3-C4-N5-C6 -177°; C4-N5-C6-C7 180°; C3-N9-C10-C11 -86° | 1.84
5: C1-O2-C3-C4 3°; O2-C3-C4-N5 177°; C3-C4-N5-C6 177°; C4-N5-C6-C7 -179°; C3-N9-C10-C11 -86° | 2.95

## C=C[C@H]1O[C@H]1N(C)C

1: C1-C2-C3-O4 140°; O4-C5-N6-C7 -77° | 0.00
2: C1-C2-C3-O4 150°; O4-C5-N6-C7 55° | 2.96

## C=C[C@H]1O[C@@H]1N(C)C

1: C1-C2-C3-O4 0°; O4-C5-N6-C7 -49° | 0.00
2: C1-C2-C3-O4 141°; O4-C5-N6-C7 -161° | 0.79
3: C1-C2-C3-O4 -113°; O4-C5-N6-C7 -51° | 1.91
4: C1-C2-C3-O4 -114°; O4-C5-N6-C7 -178° | 3.49